**Isomers, computed (gas phase, 298.15 K)**

C8H11N (±0.018 eV):

isomer: relative enthalpy (eV)
CCC1=C[C@@H](CC#N)C1: 0.000
C#C[C@@H]1C=C(N(C)C)C1: 1.947

C17H31N5O2 (±0.04 eV):

NC(=O)[C@@H]1CN[C@@]2(NCN[C@H]3CCCC[C@@H]4CC[C@@H]43)NCOC[C@@H]12: 0.000
CCc1cc(C(=O)N[C@@]2(C(C)(C)CNC)CC[C@@H](NN)NC2)co1: 0.584